## Vibrations (calculated, gas phase, harmonic)

### C[C@H]1S[C@]2(C)CC[C@]2(O)[C@@H]1C(C)(C)C, C12H22OS

Vibrational wavenumbers, cm⁻¹: 60, 97, 128, 187, 198, 216, 237, 242, 252, 262, 275, 285, 293, 303, 317, 321, 322, 343, 359, 398, 410, 430, 471, 497, 523, 536, 590, 710, 723, 758, 793, 838, 901, 920, 934, 939, 948, 952, 960, 974, 1004, 1024, 1032, 1064, 1067, 1083, 1123, 1140, 1155, 1180, 1195, 1197, 1212, 1240, 1256, 1264, 1268, 1276, 1282, 1309, 1335, 1372, 1400, 1403, 1407, 1413, 1416, 1436, 1476, 1485, 1487, 1490, 1492, 1499, 1500, 1501, 1508, 1515, 1519, 1526, 2967, 3032, 3036, 3036, 3039, 3041, 3048, 3069, 3086, 3098, 3107, 3113, 3114, 3115, 3119, 3120, 3126, 3127, 3139, 3142, 3154, 3810
Zero-point energy: 844 kJ/mol
Entropy at 298.15 K (vibrations below 60 cm^-1 counted as 60): 499.8 J/(mol K)
Rotational constants (GHz): 0.887, 0.570, 0.444

### CC(=O)N[C@H](NN)C(=O)O, C4H9N3O3

Vibrational wavenumbers, cm⁻¹: 47, 63, 90, 102, 143, 157, 253, 271, 294, 364, 379, 517, 540, 567, 581, 650, 700, 736, 797, 858, 892, 977, 1006, 1018, 1064, 1085, 1141, 1214, 1230, 1257, 1326, 1350, 1377, 1406, 1421, 1478, 1490, 1512, 1557, 1674, 1728, 1849, 3040, 3061, 3142, 3159, 3469, 3494, 3592, 3618, 3633
Zero-point energy: 403 kJ/mol
Entropy at 298.15 K (vibrations below 60 cm^-1 counted as 60): 431.7 J/(mol K)
Rotational constants (GHz): 2.198, 0.912, 0.743

### Cc1ccc([C@@H]2C=C[C@H](C)C=C2)cc1, C14H16

Vibrational wavenumbers, cm⁻¹: 21, 26, 33, 78, 132, 182, 242, 254, 279, 281, 352, 361, 413, 456, 462, 548, 549, 583, 609, 650, 715, 729, 751, 797, 813, 831, 851, 876, 924, 941, 962, 962, 984, 996, 999, 1009, 1040, 1050, 1063, 1065, 1103, 1128, 1143, 1189, 1200, 1218, 1223, 1241, 1263, 1319, 1329, 1345, 1354, 1374, 1404, 1411, 1417, 1440, 1449, 1497, 1501, 1502, 1506, 1551, 1624, 1663, 1683, 1730, 2990, 3000, 3031, 3038, 3104, 3112, 3113, 3126, 3144, 3145, 3163, 3165, 3168, 3170, 3179, 3182
Zero-point energy: 679 kJ/mol
Entropy at 298.15 K (vibrations below 60 cm^-1 counted as 60): 473.0 J/(mol K)
Rotational constants (GHz): 1.711, 0.359, 0.335

### C=C(C)CN(C)C(=O)C[SiH3], C7H15NOSi

Vibrational wavenumbers, cm⁻¹: 38, 53, 61, 104, 112, 143, 163, 176, 227, 269, 306, 349, 389, 417, 457, 482, 493, 575, 603, 691, 707, 775, 842, 855, 868, 927, 944, 960, 967, 971, 980, 1004, 1029, 1077, 1121, 1152, 1166, 1216, 1273, 1287, 1316, 1403, 1415, 1426, 1438, 1447, 1467, 1490, 1494, 1503, 1513, 1534, 1696, 1714, 2226, 2275, 2283, 3026, 3029, 3034, 3038, 3080, 3086, 3090, 3095, 3133, 3147, 3174, 3237
Zero-point energy: 545 kJ/mol
Entropy at 298.15 K (vibrations below 60 cm^-1 counted as 60): 473.2 J/(mol K)
Rotational constants (GHz): 1.668, 0.668, 0.545

### C=C[C@H](O)C(N)=O, C4H7NO2

Vibrational wavenumbers, cm⁻¹: 62, 99, 243, 304, 316, 340, 432, 467, 501, 555, 637, 687, 717, 887, 952, 964, 1021, 1104, 1153, 1165, 1268, 1308, 1334, 1369, 1444, 1472, 1627, 1690, 1767, 2995, 3144, 3170, 3240, 3602, 3681, 3737
Zero-point energy: 296 kJ/mol
Entropy at 298.15 K (vibrations below 60 cm^-1 counted as 60): 357.5 J/(mol K)
Rotational constants (GHz): 3.959, 2.254, 1.530